## Bonds broken and formed, computed (gas phase, 298.15 K, bond dissociation enthalpies in kcal/mol, from a machine-learned potential, ±0.6 kcal/mol)

CC(C)c1csc(C(F)(F)F)n1 + F → CC(C)F + FC(F)(F)c1nccs1
Broken: C-C in CC(C)c1csc(C(F)(F)F)n1 105.6, F-H in F 136.3
Formed: C-F in CC(C)F 115.3, C-H in FC(F)(F)c1nccs1 114.7
ΔH = 241.9 - 230.0 = 11.9 kcal/mol

CC(C)c1ccc(C(=O)O)s1 + C → CC(=O)O + CC(C)c1cccs1
Broken: C-C in CC(C)c1ccc(C(=O)O)s1 111.8, C-H in C 104.7
Formed: C-C in CC(=O)O 93.8, C-H in CC(C)c1cccs1 117.5
ΔH = 216.5 - 211.3 = 5.2 kcal/mol

C#Cc1ccc(C)cc1Cl + CCl → C + C#Cc1c(Cl)cc(C)cc1Cl
Broken: H-C in C#Cc1ccc(C)cc1Cl 113.9, C-Cl in CCl 83.6
Formed: H-C in C 104.7, C-Cl in C#Cc1c(Cl)cc(C)cc1Cl 96.5
ΔH = 197.5 - 201.2 = -3.7 kcal/mol

Clc1ccc(CCCc2ccc(Cl)cc2)cc1 + ClCl → Clc1ccc(CCC(Cl)c2ccc(Cl)cc2)cc1 + Cl
Broken: C-H in Clc1ccc(CCCc2ccc(Cl)cc2)cc1 87.1, Cl-Cl in ClCl 57.8
Formed: C-Cl in Clc1ccc(CCC(Cl)c2ccc(Cl)cc2)cc1 72.2, H-Cl in Cl 103.0
ΔH = 144.9 - 175.2 = -30.3 kcal/mol